Distorted molecules, calculated positions (Å) and forces (eV/Å, ±0.009). Atoms in the order of the SMILES, hydrogens last

# CP(C)/C=C/[C@@H]1C[C@H]1F

Energy above the relaxed shape: 1.586 eV

Positions:
C1 2.576 -0.902 1.579
P2 0.633 -1.396 1.464
C3 0.033 -0.393 2.780
C4 0.220 -0.224 0.071
C5 -0.353 -0.782 -0.977
C6 -0.828 0.086 -2.210
C7 -0.805 1.565 -2.162
C8 -2.065 0.826 -1.997
F9 -3.075 0.941 -3.058
H10 2.627 0.186 1.638
H11 3.108 -1.271 0.742
H12 2.879 -1.329 2.501
H13 -1.060 -0.475 2.859
H14 0.357 0.663 2.752
H15 0.469 -0.865 3.814
H16 0.527 0.687 0.082
H17 -0.672 -1.783 -1.095
H18 -0.877 -0.425 -3.088
H19 -0.556 2.025 -3.099
H20 -0.323 2.104 -1.382
H21 -2.561 0.895 -1.042

Forces:
C1 -3.068 0.461 0.260
P2 2.300 0.577 -1.938
C3 0.565 -0.087 3.917
C4 -1.110 -7.196 1.052
C5 -1.239 2.557 -2.957
C6 0.535 -1.527 4.100
C7 0.773 0.557 -1.305
C8 -2.683 1.660 -0.782
F9 2.007 -0.424 1.668
H10 0.073 -0.085 -0.045
H11 0.478 -0.462 -0.732
H12 0.643 -0.422 0.755
H13 0.324 0.164 -0.057
H14 -0.246 -0.446 -0.006
H15 -1.050 1.167 -2.291
H16 1.727 5.808 0.161
H17 -0.007 -1.035 0.451
H18 0.550 -1.045 -2.622
H19 -0.444 0.128 -0.437
H20 -0.057 -0.036 0.843
H21 -0.073 -0.314 -0.034

# CO[C@@H](CN)CC(=O)O

Energy above the relaxed shape: 0.800 eV

Positions:
C1 1.726 -0.742 -1.380
O2 0.492 0.031 -1.048
C3 0.446 0.670 0.017
C4 -0.768 1.574 -0.089
N5 -1.985 0.784 -0.292
C6 0.463 -0.240 1.260
C7 -0.195 -1.606 1.112
O8 0.430 -2.622 1.281
O9 -1.496 -1.628 0.841
H10 2.565 -0.041 -1.340
H11 1.685 -1.195 -2.366
H12 1.869 -1.523 -0.633
H13 1.325 1.323 0.084
H14 -0.593 2.284 -0.902
H15 -0.869 2.138 0.837
H16 -1.969 0.391 -1.225
H17 -2.807 1.368 -0.224
H18 -0.015 0.287 2.088
H19 1.490 -0.443 1.553
H20 -1.801 -0.726 0.573

Forces:
C1 -0.739 0.987 1.165
O2 1.341 -5.890 -9.023
C3 0.210 3.548 6.065
C4 -0.212 0.425 0.464
N5 0.054 -0.012 0.008
C6 -0.097 0.136 0.643
C7 0.011 0.150 0.033
O8 0.028 -0.087 -0.030
O9 -0.024 -0.041 -0.012
H10 -0.051 -0.027 0.006
H11 -0.603 0.321 0.060
H12 -0.038 0.030 -0.032
H13 0.143 0.486 0.571
H14 0.024 -0.028 -0.005
H15 -0.070 0.040 0.006
H16 -0.023 -0.003 -0.026
H17 0.002 0.000 -0.004
H18 0.019 -0.057 0.094
H19 0.019 0.003 0.011
H20 0.004 0.020 0.005

# CO[C@@](O)(Cl)CCl

Energy above the relaxed shape: 6.553 eV

Positions:
C1 1.078 -0.081 1.545
O2 -0.015 -0.214 1.314
C3 0.039 -0.089 -0.377
O4 0.364 1.225 -0.758
Cl5 0.847 -1.652 -1.168
C6 -1.415 -0.022 -0.814
Cl7 -1.702 0.330 -2.433
H8 1.006 -0.264 2.525
H9 1.964 -0.896 1.231
H10 1.446 0.975 1.537
H11 0.272 1.215 -1.699
H12 -1.926 -1.192 -0.483
H13 -2.122 0.520 -0.126

Forces:
C1 21.368 2.306 5.325
O2 -19.512 -2.802 -12.511
C3 -4.056 1.065 0.020
O4 2.901 -1.456 2.152
Cl5 -0.497 2.395 1.243
C6 -3.433 -6.120 4.432
Cl7 -0.238 0.301 -1.747
H8 1.672 -0.637 5.131
H9 -1.960 1.780 0.004
H10 0.735 -0.365 -0.727
H11 -0.012 0.264 -1.098
H12 1.480 2.900 -1.493
H13 1.552 0.369 -0.729

# C=C[C@@H](F)OC(=O)CCC#N

Energy above the relaxed shape: 0.370 eV

Positions:
C1 2.414 3.179 0.771
C2 2.032 1.950 0.978
C3 0.624 1.468 0.992
F4 -0.266 2.544 0.560
O5 0.447 0.427 0.064
C6 -0.575 -0.380 0.215
O7 -1.432 -0.275 1.099
C8 -0.639 -1.423 -0.851
C9 -1.857 -2.313 -0.728
C10 -1.900 -3.323 -1.751
N11 -1.879 -4.159 -2.566
H12 3.457 3.436 0.786
H13 1.683 3.949 0.490
H14 2.752 1.168 1.217
H15 0.238 1.158 1.941
H16 -0.664 -0.900 -1.852
H17 0.264 -1.970 -0.812
H18 -2.792 -1.705 -0.776
H19 -1.914 -2.772 0.232

Forces:
C1 -0.358 1.729 -0.762
C2 -0.275 -2.017 0.476
C3 -1.638 1.913 -1.294
F4 1.383 -1.604 0.690
O5 1.683 0.815 -0.259
C6 -3.357 -0.372 1.838
O7 1.758 -0.120 -1.367
C8 -0.648 1.163 -1.378
C9 -1.140 1.239 0.110
C10 0.178 -1.557 -1.428
N11 -0.080 1.019 0.918
H12 0.157 0.107 0.069
H13 0.458 -0.354 0.297
H14 -0.099 0.141 -0.040
H15 -0.105 -0.087 0.567
H16 0.180 -0.480 1.032
H17 1.019 -0.749 -0.104
H18 0.725 -0.329 -0.118
H19 0.161 -0.457 0.751

# CO/C(CC(C)(C)C)=N\CCCl

Energy above the relaxed shape: 0.158 eV

Positions:
C1 -0.553 2.661 -0.714
O2 -0.482 1.811 0.424
C3 -0.733 0.477 0.287
C4 -0.547 -0.199 -1.042
C5 0.866 -0.782 -1.280
C6 0.871 -1.400 -2.677
C7 1.175 -1.866 -0.252
C8 1.939 0.302 -1.209
N9 -1.060 -0.203 1.306
C10 -1.183 0.498 2.573
C11 -1.758 -0.473 3.580
Cl12 -1.926 0.313 5.175
H13 -1.519 2.572 -1.210
H14 -0.441 3.670 -0.329
H15 0.246 2.458 -1.423
H16 -1.262 -1.018 -1.075
H17 -0.813 0.547 -1.943
H18 1.849 -1.827 -2.900
H19 0.648 -0.651 -3.439
H20 0.129 -2.196 -2.754
H21 0.416 -2.649 -0.272
H22 2.142 -2.318 -0.474
H23 1.205 -1.462 0.758
H24 1.931 0.812 -0.245
H25 2.925 -0.142 -1.346
H26 1.803 1.047 -1.996
H27 -0.209 0.853 2.919
H28 -1.828 1.375 2.489
H29 -1.109 -1.334 3.709
H30 -2.746 -0.810 3.280

Forces:
C1 0.029 0.045 0.013
O2 -0.002 -0.005 -0.013
C3 -0.016 0.100 -0.056
C4 -0.457 1.428 -1.749
C5 -0.057 0.087 -0.098
C6 0.012 -0.006 -0.002
C7 -0.017 0.018 0.012
C8 -0.005 0.034 -0.008
N9 -0.002 -0.025 -0.037
C10 -0.005 0.015 0.010
C11 0.002 -0.040 -0.002
Cl12 -0.002 0.002 0.004
H13 -0.005 0.003 -0.002
H14 -0.002 -0.004 0.007
H15 -0.013 0.008 0.013
H16 -0.040 0.035 -0.071
H17 0.553 -1.658 1.954
H18 0.004 -0.012 0.000
H19 -0.001 -0.003 0.013
H20 0.002 0.007 0.003
H21 -0.005 -0.011 0.005
H22 0.001 -0.002 -0.005
H23 -0.002 -0.006 0.001
H24 0.000 -0.002 -0.001
H25 0.016 -0.009 0.002
H26 0.000 -0.020 0.010
H27 0.006 0.001 -0.002
H28 0.001 -0.003 -0.005
H29 -0.015 0.022 -0.003
H30 0.018 0.004 0.005

# CC#Cc1cc(N)no1

Energy above the relaxed shape: 0.888 eV

Positions:
C1 3.024 2.215 0.824
C2 1.779 1.465 0.478
C3 0.815 0.867 0.134
C4 -0.329 0.155 -0.219
C5 -0.587 -1.287 -0.062
C6 -1.914 -1.316 -0.671
N7 -2.672 -2.414 -0.764
N8 -2.415 -0.135 -0.992
O9 -1.398 0.746 -0.716
H10 3.406 2.738 -0.026
H11 2.720 3.003 1.562
H12 3.775 1.527 1.244
H13 0.016 -1.972 0.244
H14 -2.567 -3.171 -0.076
H15 -3.637 -2.233 -0.984

Forces:
C1 -1.528 -0.228 1.168
C2 3.048 1.643 0.586
C3 -1.614 -0.490 -0.503
C4 -0.720 -4.902 0.874
C5 -4.491 8.628 -3.678
C6 1.458 0.316 1.928
N7 -1.277 -2.289 -0.048
N8 0.648 -0.966 0.100
O9 0.372 1.678 -0.353
H10 0.295 0.091 -0.609
H11 0.564 -0.785 -0.414
H12 -0.327 0.488 -0.140
H13 3.441 -4.114 1.778
H14 0.139 0.965 -0.660
H15 -0.008 -0.037 -0.027

# C#CC/C=C/C=C\[C@@H]1CO1

Energy above the relaxed shape: 0.269 eV

Positions:
C1 0.981 -1.211 -3.218
C2 -0.077 -1.527 -2.747
C3 -1.374 -1.775 -2.178
C4 -1.669 -1.194 -0.865
C5 -0.775 -0.380 -0.223
C6 -1.038 0.213 1.074
C7 -0.263 1.009 1.829
C8 1.097 1.439 1.418
C9 2.077 1.719 2.453
O10 1.448 2.835 1.765
H11 1.933 -1.046 -3.674
H12 -1.537 -2.865 -2.090
H13 -2.150 -1.497 -2.896
H14 -2.589 -1.387 -0.391
H15 0.160 -0.151 -0.651
H16 -2.047 -0.014 1.512
H17 -0.619 1.411 2.771
H18 1.466 1.147 0.411
H19 1.829 1.574 3.491
H20 3.150 1.605 2.236

Forces:
C1 0.688 -0.107 -0.362
C2 0.118 0.366 0.063
C3 -1.182 -1.591 -0.630
C4 2.474 2.073 1.084
C5 -1.556 -0.683 0.334
C6 -1.828 -0.299 0.899
C7 0.614 0.184 -0.803
C8 0.019 0.382 -0.472
C9 1.003 0.525 -0.491
O10 -0.044 -1.387 0.344
H11 -0.233 0.048 0.144
H12 0.250 0.191 -0.084
H13 0.032 0.235 -0.073
H14 -1.036 -0.364 0.298
H15 0.878 0.031 -0.732
H16 0.968 0.124 -0.495
H17 0.022 -0.120 -0.098
H18 -0.362 0.212 0.904
H19 -0.274 0.135 0.152
H20 -0.551 0.046 0.015

# O=C(O)C[C@@H]1CCC=C[C@H]1[C@H]1CO1

Energy above the relaxed shape: 0.590 eV

Positions:
O1 -0.074 -1.393 -2.928
C2 -0.450 -0.261 -2.776
O3 -1.013 0.455 -3.773
C4 -0.335 0.548 -1.513
C5 -0.030 -0.393 -0.297
C6 -1.376 -1.122 0.056
C7 -1.108 -2.092 1.199
C8 -0.411 -1.407 2.338
C9 0.173 -0.214 2.222
C10 0.264 0.555 0.931
C11 1.666 1.091 0.785
C12 1.947 2.447 0.314
O13 2.035 2.122 1.704
H14 -1.012 -0.118 -4.550
H15 -1.223 1.175 -1.417
H16 0.507 1.228 -1.667
H17 0.688 -1.009 -0.474
H18 -2.177 -0.434 0.343
H19 -1.709 -1.668 -0.827
H20 -2.043 -2.529 1.552
H21 -0.498 -2.927 0.842
H22 -0.400 -1.909 3.298
H23 0.635 0.251 3.085
H24 -0.405 1.424 0.989
H25 2.436 0.337 0.650
H26 1.118 3.094 0.053
H27 2.893 2.668 -0.163

Forces:
O1 0.019 -0.069 -0.009
C2 -0.018 0.246 -0.057
O3 -0.019 -0.044 -0.083
C4 0.902 -0.977 0.108
C5 -7.282 6.272 1.723
C6 1.121 -0.519 -0.295
C7 -0.137 -0.073 0.029
C8 -0.008 0.006 0.020
C9 0.008 0.030 0.050
C10 0.744 -0.907 -0.472
C11 -0.017 0.124 0.161
C12 -0.009 -0.049 0.034
O13 0.051 0.036 -0.011
H14 -0.017 0.016 0.008
H15 0.036 -0.227 0.332
H16 -0.017 0.052 -0.090
H17 4.471 -3.838 -1.116
H18 0.362 0.227 -0.085
H19 -0.096 -0.064 0.026
H20 -0.004 -0.024 0.037
H21 -0.012 -0.009 0.008
H22 0.003 0.000 -0.015
H23 -0.005 -0.007 0.023
H24 -0.094 -0.221 -0.316
H25 0.019 -0.003 0.004
H26 -0.013 0.011 -0.008
H27 0.011 0.012 -0.007